Conformers of NS(=O)(=O)c1nncc(C(=O)N2CC[C@H](OC(F)(F)F)SC2)c1F, computed (isolated molecules, atoms numbered as in the SMILES, hydrogens last, machine-learned potential, ±0.4 kJ/mol)

{"conformer": "1", "shape": "H25-N1-S2-O3 179°; N1-S2-C5-N6 2°; C8-C9-C10-O11 -46°; C9-C10-N12-C13 -177°; C14-C15-O16-C17 137°", "relative_energy_kj_per_mol": 0.00}
{"conformer": "2", "shape": "H25-N1-S2-O3 48°; N1-S2-C5-N6 -1°; C8-C9-C10-O11 -46°; C9-C10-N12-C13 -176°; C14-C15-O16-C17 173°", "relative_energy_kj_per_mol": 1.45}
{"conformer": "3", "shape": "H25-N1-S2-O3 -133°; N1-S2-C5-N6 -122°; C8-C9-C10-O11 -47°; C9-C10-N12-C13 -176°; C14-C15-O16-C17 138°", "relative_energy_kj_per_mol": 14.60}